Reaction enthalpies from bond strengths (calculated, gas phase, 298.15 K, bond dissociation enthalpies in kJ/mol, ±2 kJ/mol)

Cn1nnc(CO)n1 + hydrogen peroxide, OO -> OCO + Cn1nnc(O)n1: ΔH -254 kJ/mol
  broken: C-C in Cn1nnc(CO)n1 458, O-O in hydrogen peroxide, OO 210
  formed: C-O in OCO 413, C-O in Cn1nnc(O)n1 509